# Reaction enthalpies from bond strengths (computed, gas phase, 298.15 K, bond dissociation enthalpies in kcal/mol, from a machine-learned potential, ±0.6 kcal/mol)

C#Cc1cccnc1C(C)=O + BrBr → CC(=O)c1ncccc1Br + C#CBr
Broken: C-C in C#Cc1cccnc1C(C)=O 137.5, Br-Br in BrBr 46.0
Formed: C-Br in CC(=O)c1ncccc1Br 78.1, C-Br in C#CBr 95.3
ΔH = 183.5 - 173.4 = 10.1 kcal/mol

C#Cc1cccnc1C(F)(F)F + Cl → C#Cc1ccc(Cl)nc1C(F)(F)F + [H][H]
Broken: C-H in C#Cc1cccnc1C(F)(F)F 108.6, Cl-H in Cl 103.0
Formed: C-Cl in C#Cc1ccc(Cl)nc1C(F)(F)F 93.0, H-H in [H][H] 104.1
ΔH = 211.6 - 197.1 = 14.5 kcal/mol